# Computed effects of one substituent (isolated molecules, 298.15 K, ±2 kJ/mol)

## Bond dissociation enthalpy

{"substituent": "phenyl", "molecule": "C=Cc1ccnc(-c2ccccc2)c1", "product": "C=Cc1[c]c(-c2ccccc2)ncc1 + [H]", "bond_dissociation_enthalpy_kj_per_mol": 465}
{"substituent": "amino", "molecule": "C=Cc1ccnc(N)c1", "product": "C=Cc1[c]c(N)ncc1 + [H]", "bond_dissociation_enthalpy_kj_per_mol": 472}
{"substituent": "acetamido", "molecule": "C=Cc1ccnc(NC(C)=O)c1", "product": "C=Cc1[c]c(NC(C)=O)ncc1 + [H]", "bond_dissociation_enthalpy_kj_per_mol": 474}
{"substituent": "ethynyl", "molecule": "C#Cc1cc(C=C)ccn1", "product": "C#Cc1[c]c(C=C)ccn1 + [H]", "bond_dissociation_enthalpy_kj_per_mol": 475}
{"substituent": "acetyl", "molecule": "C=Cc1ccnc(C(C)=O)c1", "product": "C=Cc1[c]c(C(C)=O)ncc1 + [H]", "bond_dissociation_enthalpy_kj_per_mol": 479}
{"substituent": "formyl", "molecule": "C=Cc1ccnc(C=O)c1", "product": "C=Cc1[c]c(C=O)ncc1 + [H]", "bond_dissociation_enthalpy_kj_per_mol": 479}
{"substituent": "fluoro", "molecule": "C=Cc1ccnc(F)c1", "product": "C=Cc1[c]c(F)ncc1 + [H]", "bond_dissociation_enthalpy_kj_per_mol": 480}
{"substituent": "hydroxy", "molecule": "C=Cc1ccnc(O)c1", "product": "C=Cc1[c]c(O)ncc1 + [H]", "bond_dissociation_enthalpy_kj_per_mol": 480}

## Proton affinity

{"substituent": "cyanomethyl", "molecule": "N#CCCC(C(=O)O)C(=O)O", "product": "N#CCCC(C(=O)O)C(O)=[OH+]", "proton_affinity_kj_per_mol": 822}
{"substituent": "fluoro", "molecule": "O=C(O)C(CF)C(=O)O", "product": "O=C(O)C(CF)C(O)=[OH+]", "proton_affinity_kj_per_mol": 831}
{"substituent": "H", "molecule": "CC(C(=O)O)C(=O)O", "product": "CC(C(=O)O)C(O)=[OH+]", "proton_affinity_kj_per_mol": 845}
{"substituent": "phenyl", "molecule": "O=C(O)C(Cc1ccccc1)C(=O)O", "product": "O=C(O)C(Cc1ccccc1)C(O)=[OH+]", "proton_affinity_kj_per_mol": 848}
{"substituent": "hydroxy", "molecule": "O=C(O)C(CO)C(=O)O", "product": "O=C(O)C(CO)C(O)=[OH+]", "proton_affinity_kj_per_mol": 850}
{"substituent": "vinyl", "molecule": "C=CCC(C(=O)O)C(=O)O", "product": "C=CCC(C(=O)O)C(O)=[OH+]", "proton_affinity_kj_per_mol": 852}
{"substituent": "tert-butyl", "molecule": "CC(C)(C)CC(C(=O)O)C(=O)O", "product": "CC(C)(C)CC(C(=O)O)C(O)=[OH+]", "proton_affinity_kj_per_mol": 856}
{"substituent": "trimethylsilyl", "molecule": "C[Si](C)(C)CC(C(=O)O)C(=O)O", "product": "C[Si](C)(C)CC(C(=O)O)C(O)=[OH+]", "proton_affinity_kj_per_mol": 861}

{"substituent": "cyano", "molecule": "N#Cc1cccnc1O", "product": "N#Cc1ccc[nH+]c1O", "proton_affinity_kj_per_mol": 871}
{"substituent": "nitro", "molecule": "O=[N+]([O-])c1cccnc1O", "product": "O=[N+]([O-])c1ccc[nH+]c1O", "proton_affinity_kj_per_mol": 883}
{"substituent": "mercapto", "molecule": "Oc1ncccc1S", "product": "Oc1[nH+]cccc1S", "proton_affinity_kj_per_mol": 914}
{"substituent": "acetoxy", "molecule": "CC(=O)Oc1cccnc1O", "product": "CC(=O)Oc1ccc[nH+]c1O", "proton_affinity_kj_per_mol": 932}
{"substituent": "cyclopropyl", "molecule": "Oc1ncccc1C1CC1", "product": "Oc1[nH+]cccc1C1CC1", "proton_affinity_kj_per_mol": 940}
{"substituent": "carbamoyl", "molecule": "NC(=O)c1cccnc1O", "product": "NC(=O)c1ccc[nH+]c1O", "proton_affinity_kj_per_mol": 941}
{"substituent": "acetamido", "molecule": "CC(=O)Nc1cccnc1O", "product": "CC(=O)Nc1ccc[nH+]c1O", "proton_affinity_kj_per_mol": 951}
{"substituent": "4-methoxyphenyl", "molecule": "COc1ccc(-c2cccnc2O)cc1", "product": "COc1ccc(-c2ccc[nH+]c2O)cc1", "proton_affinity_kj_per_mol": 953}